Calculated positions (Å) and forces (kJ/mol/Å, ±0.9), a distorted molecule. Atoms in the order of the SMILES, hydrogens last

# C=C[C@H](S/C=C/Cl)c1ccc(OC)cc1

Energy above the relaxed shape: 59.8 kJ/mol

28
positions, forces
C -1.244 3.349 0.351 -3.9 2.2 1.1
C -1.238 2.146 -0.222 -0.1 -2.5 -1.8
C -0.001 1.328 -0.409 1.4 -15.4 -0.4
S 0.434 1.221 -2.194 -32.4 130.0 6.6
C 0.585 2.999 -2.525 780.3 -546.7 -321.8
C 1.764 3.310 -3.220 -299.7 31.0 155.7
Cl 1.978 4.944 -3.732 19.7 12.2 -15.4
C -0.138 -0.088 0.086 -0.9 1.4 3.8
C 0.746 -0.587 1.031 -1.5 -3.3 1.1
C 0.642 -1.895 1.507 -0.9 2.3 -1.5
C -0.367 -2.719 1.020 0.9 -1.6 0.6
O -0.562 -4.006 1.407 0.9 -0.9 0.9
C 0.345 -4.533 2.356 1.6 0.9 -0.2
C -1.260 -2.231 0.064 -1.7 4.1 -2.9
C -1.145 -0.932 -0.396 0.2 -5.3 2.0
H -0.334 3.798 0.727 1.2 -0.3 0.4
H -2.161 3.910 0.465 2.6 -1.2 0.1
H -2.158 1.717 -0.601 -0.4 -0.2 0.5
H 0.837 1.807 0.097 -0.3 0.6 0.1
H -0.100 3.616 -2.284 -449.0 409.8 153.5
H 2.570 2.649 -3.497 -19.2 -17.2 16.0
H 1.534 0.048 1.413 1.1 0.7 0.5
H 1.346 -2.247 2.243 1.2 -0.5 1.4
H 0.292 -3.986 3.299 -0.3 0.0 -0.8
H 1.369 -4.506 1.979 -1.4 -0.9 0.5
H 0.045 -5.562 2.518 -0.3 0.1 0.0
H -2.033 -2.890 -0.305 0.8 0.9 0.6
H -1.837 -0.573 -1.145 0.3 0.2 -0.4